**Computed electron affinities of radicals (gas phase, 298.15 K, ±0.03 eV)**

radical: anion, electron affinity (eV)
CN(c1cccnn1)C1CCCCC[N]1: CN(c1cccnn1)C1CCCCC[N-]1, 1.492
CN(c1ccccc1)C1CCCC[C]1C(N)=O: CN(c1ccccc1)C1CCCC[C-]1C(N)=O, 1.581
CN(c1ccn(C[NH])n1)c1ccccc1COc1c[nH]nn1: CN(c1ccn(C[NH-])n1)c1ccccc1COc1c[nH]nn1, 1.825
CN(c1cc([NH])cc(P(C)C[Si](C)(C)C)c1)c1nccs1: CN(c1cc([NH-])cc(P(C)C[Si](C)(C)C)c1)c1nccs1, 2.239
CN(c1ccncc1)C1CCC[C]1S(N)(=O)=O: CN(c1ccncc1)C1CCC[C-]1S(N)(=O)=O, 2.303
CN(C1=c2ccccc2=N[N]1)c1cc2ccccc2cn1: CN(c1cc2ccccc2cn1)c1[n-]nc2ccccc12, 2.581
CN(c1cccc(F)c1)C1Cc2ncc(F)cc2[C]1S(C)(=O)=O: CN(c1cccc(F)c1)C1Cc2ncc(F)cc2[C-]1S(C)(=O)=O, 2.822
[CH2]S(=O)(=O)C1c2cc(F)cnc2CC1N(C)c1cccc(F)c1: [CH2-]S(=O)(=O)C1c2cc(F)cnc2CC1N(C)c1cccc(F)c1, 2.908
CN(c1ccccc1)C1CCCCC1C([NH])=O: CN(c1ccccc1)C1CCCCC1C([NH-])=O, 2.977
CN(c1ccc2c(c1)=N[N]C=2)c1ccccn1: CN(c1ccc2c[n-]nc2c1)c1ccccn1, 3.000
CN(c1ccn(CN)n1)c1ccccc1COC1=C[N]N=N1: CN(c1ccn(CN)n1)c1ccccc1COc1c[n-]nn1, 3.052
CN(c1ccncc1)C1CCCC1S([NH])(=O)=O: CN(c1ccncc1)C1CCCC1S([NH-])(=O)=O, 3.603